Effects of one substituent, computed (isolated molecules, 298.15 K, machine-learned potential, ±0.5 kcal/mol)

**Bond dissociation enthalpy**

| substituent | molecule | product | bond dissociation enthalpy (kcal/mol) |
| --- | --- | --- | --- |
| nitro | COC(=O)C(NC(=O)c1ccccc1)[N+](=O)[O-] | COC(=O)C(NC(=O)c1[c]cccc1)[N+](=O)[O-] + [H] | 111.5 |
| vinyl | C=CC(NC(=O)c1ccccc1)C(=O)OC | C=CC(NC(=O)c1[c]cccc1)C(=O)OC + [H] | 111.0 |
| chloro | COC(=O)C(Cl)NC(=O)c1ccccc1 | COC(=O)C(Cl)NC(=O)c1[c]cccc1 + [H] | 111.0 |
| isopropyl | COC(=O)C(NC(=O)c1ccccc1)C(C)C | COC(=O)C(NC(=O)c1[c]cccc1)C(C)C + [H] | 111.2 |
| carbamoyl | COC(=O)C(NC(=O)c1ccccc1)C(N)=O | COC(=O)C(NC(=O)c1[c]cccc1)C(N)=O + [H] | 111.7 |
| methoxy | COC(=O)C(NC(=O)c1ccccc1)OC | COC(=O)C(NC(=O)c1[c]cccc1)OC + [H] | 111.0 |
| trifluoromethyl | COC(=O)C(NC(=O)c1ccccc1)C(F)(F)F | COC(=O)C(NC(=O)c1[c]cccc1)C(F)(F)F + [H] | 111.3 |
| formyl | COC(=O)C(C=O)NC(=O)c1ccccc1 | COC(=O)C(C=O)NC(=O)c1[c]cccc1 + [H] | 112.0 |
| ethyl | CCC(NC(=O)c1ccccc1)C(=O)OC | CCC(NC(=O)c1[c]cccc1)C(=O)OC + [H] | 111.8 |
| fluoro | COC(=O)C(F)NC(=O)c1ccccc1 | COC(=O)C(F)NC(=O)c1[c]cccc1 + [H] | 115.0 |
| tert-butyl | COC(=O)C(NC(=O)c1ccccc1)C(C)(C)C | COC(=O)C(NC(=O)c1[c]cccc1)C(C)(C)C + [H] | 111.0 |
| bromo | COC(=O)C(Br)NC(=O)c1ccccc1 | COC(=O)C(Br)NC(=O)c1[c]cccc1 + [H] | 111.2 |
| acetyl | COC(=O)C(NC(=O)c1ccccc1)C(C)=O | COC(=O)C(NC(=O)c1[c]cccc1)C(C)=O + [H] | 111.4 |
| dimethylamino | COC(=O)C(NC(=O)c1ccccc1)N(C)C | COC(=O)C(NC(=O)c1[c]cccc1)N(C)C + [H] | 112.5 |
| amino | COC(=O)C(N)NC(=O)c1ccccc1 | COC(=O)C(N)NC(=O)c1[c]cccc1 + [H] | 111.0 |
| cyano | COC(=O)C(C#N)NC(=O)c1ccccc1 | COC(=O)C(C#N)NC(=O)c1[c]cccc1 + [H] | 111.4 |
| mercapto | COC(=O)C(S)NC(=O)c1ccccc1 | COC(=O)C(S)NC(=O)c1[c]cccc1 + [H] | 111.8 |
| acetamido | COC(=O)C(NC(C)=O)NC(=O)c1ccccc1 | COC(=O)C(NC(C)=O)NC(=O)c1[c]cccc1 + [H] | 111.4 |
| H | COC(=O)CNC(=O)c1ccccc1 | COC(=O)CNC(=O)c1[c]cccc1 + [H] | 111.1 |
| methylthio | COC(=O)C(NC(=O)c1ccccc1)SC | COC(=O)C(NC(=O)c1[c]cccc1)SC + [H] | 111.2 |

| substituent | molecule | product | bond dissociation enthalpy (kcal/mol) |
| --- | --- | --- | --- |
| mercapto | NC(CS)CC=O | N[C](CS)CC=O + [H] | 89.6 |
| formyl | NC(CC=O)CC=O | N[C](CC=O)CC=O + [H] | 91.5 |
| nitro | NC(CC=O)C[N+](=O)[O-] | N[C](CC=O)C[N+](=O)[O-] + [H] | 89.7 |
| methylsulfonyl | CS(=O)(=O)CC(N)CC=O | CS(=O)(=O)C[C](N)CC=O + [H] | 88.6 |
| isopropyl | CC(C)CC(N)CC=O | CC(C)C[C](N)CC=O + [H] | 90.3 |
| amino | NCC(N)CC=O | NC[C](N)CC=O + [H] | 91.2 |
| methoxycarbonyl | COC(=O)CC(N)CC=O | COC(=O)C[C](N)CC=O + [H] | 91.1 |
| acetoxy | CC(=O)OCC(N)CC=O | CC(=O)OC[C](N)CC=O + [H] | 91.4 |
| methoxy | COCC(N)CC=O | COC[C](N)CC=O + [H] | 92.3 |
| carboxy | NC(CC=O)CC(=O)O | N[C](CC=O)CC(=O)O + [H] | 92.3 |
| fluoro | NC(CF)CC=O | N[C](CF)CC=O + [H] | 91.7 |
| carbamoyl | NC(=O)CC(N)CC=O | N[C](CC=O)CC(N)=O + [H] | 91.2 |
| chloro | NC(CCl)CC=O | N[C](CCl)CC=O + [H] | 88.5 |
| cyclopropyl | NC(CC=O)CC1CC1 | N[C](CC=O)CC1CC1 + [H] | 90.2 |
| aminomethyl | NCCC(N)CC=O | NCC[C](N)CC=O + [H] | 90.0 |
| phenyl | NC(CC=O)Cc1ccccc1 | N[C](CC=O)Cc1ccccc1 + [H] | 91.3 |
| hydroxy | NC(CO)CC=O | N[C](CO)CC=O + [H] | 91.9 |
| hydroxymethyl | NC(CC=O)CCO | N[C](CC=O)CCO + [H] | 90.3 |
| trifluoromethyl | NC(CC=O)CC(F)(F)F | N[C](CC=O)CC(F)(F)F + [H] | 90.8 |
| methylthio | CSCC(N)CC=O | CSC[C](N)CC=O + [H] | 89.8 |

**Proton affinity**

| substituent | molecule | product | proton affinity (kcal/mol) |
| --- | --- | --- | --- |
| benzyl | c1ccc(CC2OCOO2)cc1 | c1ccc(CC2OCO[OH+]2)cc1 | 187.4 |
| allyl | C=CCC1OCOO1 | C=CCC1OCO[OH+]1 | 184.6 |
| cyanomethyl | N#CCC1OCOO1 | N#CCC1OCO[OH+]1 | 169.3 |
| hydroxymethyl | OCC1OCOO1 | OCC1OCO[OH+]1 | 182.2 |
| difluoromethyl | FC(F)C1OCOO1 | FC(F)C1OCO[OH+]1 | 166.3 |
| dihydroxyboryl | OB(O)C1OCOO1 | OB(O)C1OCO[OH+]1 | 182.5 |
| nitro | O=[N+]([O-])C1OCOO1 | O=[N+]([O-])C1OCO[OH+]1 | 152.8 |
| trifluoromethyl | FC(F)(F)C1OCOO1 | FC(F)(F)C1OCO[OH+]1 | 160.0 |
| fluoromethyl | FCC1OCOO1 | FCC1OCO[OH+]1 | 172.8 |
| chloromethyl | ClCC1OCOO1 | ClCC1OCO[OH+]1 | 175.4 |
| carboxy | O=C(O)C1OCOO1 | O=C(O)C1OCO[OH+]1 | 175.6 |
| formyl | O=CC1OCOO1 | O=CC1OCO[OH+]1 | 172.8 |
| propargyl | C#CCC1OCOO1 | C#CCC1OCO[OH+]1 | 181.2 |